**Calculated deprotonation enthalpies of Cc1nc(C(F)(F)F)c[nH]1 (gas phase, 298.15 K, machine-learned potential, ±2 kJ/mol)**

ion formed: atom; deprotonation enthalpy (kJ/mol)
- Cc1nc(C(F)(F)F)c[n-]1: N; 1410.5